# Conformers, computed (isolated molecules, atoms numbered as in the SMILES, hydrogens last, ±0.4 kJ/mol)

## C[C@H](c1noc(O)n1)c1c(S(C)(=O)=O)ccn1COc1nnc[nH]1

conformer,shape,relative energy (kJ/mol)
1,C1-C2-C3-N4 147°; O5-C6-O7-H29 167°; C1-C2-C9-C10 -106°; C9-C10-S11-C12 -81°; C16-N17-C18-O19 -80°,0.0
2,C1-C2-C3-N4 143°; O5-C6-O7-H29 165°; C1-C2-C9-C10 -97°; C9-C10-S11-C12 168°; C16-N17-C18-O19 -87°,19.2

## C=C(C)C(O)(O)Cc1ccc([N+](=O)[O-])cc1

conformer,shape,relative energy (kJ/mol)
1,C1-C2-C4-O5 22°; C2-C4-O5-H22 59°; C2-C4-O6-H23 177°; C2-C4-C7-C8 -172°; C4-C7-C8-C9 96°,0.0
2,C1-C2-C4-O5 -141°; C2-C4-O5-H22 177°; C2-C4-O6-H23 -51°; C2-C4-C7-C8 -58°; C4-C7-C8-C9 -78°,1.9
3,C1-C2-C4-O5 -2°; C2-C4-O5-H22 -179°; C2-C4-O6-H23 -61°; C2-C4-C7-C8 174°; C4-C7-C8-C9 -95°,2.1
4,C1-C2-C4-O5 153°; C2-C4-O5-H22 -170°; C2-C4-O6-H23 49°; C2-C4-C7-C8 -54°; C4-C7-C8-C9 98°,5.0
5,C1-C2-C4-O5 -129°; C2-C4-O5-H22 56°; C2-C4-O6-H23 -170°; C2-C4-C7-C8 -59°; C4-C7-C8-C9 99°,7.8

## CSCOC(=O)NCOC(C)=O

conformer,shape,relative energy (kJ/mol)
1,C1-S2-C3-O4 70°; S2-C3-O4-C5 177°; C3-O4-C5-O6 -2°; O4-C5-N7-C8 170°; C5-N7-C8-O9 -87°,0.0
2,C1-S2-C3-O4 -79°; S2-C3-O4-C5 98°; C3-O4-C5-O6 2°; O4-C5-N7-C8 -12°; C5-N7-C8-O9 -80°,1.1
3,C1-S2-C3-O4 -71°; S2-C3-O4-C5 -178°; C3-O4-C5-O6 0°; O4-C5-N7-C8 -16°; C5-N7-C8-O9 -79°,5.8
4,C1-S2-C3-O4 -70°; S2-C3-O4-C5 -177°; C3-O4-C5-O6 1°; O4-C5-N7-C8 -14°; C5-N7-C8-O9 -80°,5.9
5,C1-S2-C3-O4 -76°; S2-C3-O4-C5 101°; C3-O4-C5-O6 4°; O4-C5-N7-C8 -169°; C5-N7-C8-O9 83°,6.2

## C#CCNC(=S)NC1CCC1

conformer,shape,relative energy (kJ/mol)
1,C2-C3-N4-C5 -178°; C3-N4-C5-S6 -3°; N4-C5-N7-C8 2°; C5-N7-C8-C9 180°,0.0
2,C2-C3-N4-C5 -77°; C3-N4-C5-S6 -162°; N4-C5-N7-C8 175°; C5-N7-C8-C9 -84°,1.7
3,C2-C3-N4-C5 -178°; C3-N4-C5-S6 -7°; N4-C5-N7-C8 174°; C5-N7-C8-C9 -81°,2.2
4,C2-C3-N4-C5 -100°; C3-N4-C5-S6 -11°; N4-C5-N7-C8 3°; C5-N7-C8-C9 180°,4.1
5,C2-C3-N4-C5 179°; C3-N4-C5-S6 3°; N4-C5-N7-C8 -5°; C5-N7-C8-C9 78°,4.8